Conformers (calculated, gas phase, atoms numbered as in the SMILES, hydrogens last, ±0.004 eV)

**COC(=O)[C@@H](CCl)OC(C)=O**

| conformer | shape | energy above the lowest (eV) |
| --- | --- | --- |
| 1 | C1-O2-C3-O4 -2°; O2-C3-C5-C6 77°; C3-C5-C6-Cl7 -173°; C3-C5-O8-C9 69°; C5-O8-C9-C10 -177° | 0.000 |
| 2 | C1-O2-C3-O4 1°; O2-C3-C5-C6 -115°; C3-C5-C6-Cl7 60°; C3-C5-O8-C9 72°; C5-O8-C9-C10 -177° | 0.016 |
| 3 | C1-O2-C3-O4 -5°; O2-C3-C5-C6 -160°; C3-C5-C6-Cl7 -174°; C3-C5-O8-C9 -55°; C5-O8-C9-C10 -179° | 0.040 |
| 4 | C1-O2-C3-O4 2°; O2-C3-C5-C6 52°; C3-C5-C6-Cl7 57°; C3-C5-O8-C9 155°; C5-O8-C9-C10 -180° | 0.054 |
| 5 | C1-O2-C3-O4 -1°; O2-C3-C5-C6 -136°; C3-C5-C6-Cl7 65°; C3-C5-O8-C9 156°; C5-O8-C9-C10 179° | 0.057 |

**COC(=O)[C@@H](Cc1cccs1)OC(C)=O**

| conformer | shape | energy above the lowest (eV) |
| --- | --- | --- |
| 1 | C1-O2-C3-O4 1°; O2-C3-C5-C6 65°; C3-C5-C6-C7 49°; C5-C6-C7-C8 -105°; C3-C5-O12-C13 72° | 0.000 |
| 2 | C1-O2-C3-O4 1°; O2-C3-C5-C6 98°; C3-C5-C6-C7 -56°; C5-C6-C7-C8 100°; C3-C5-O12-C13 61° | 0.010 |
| 3 | C1-O2-C3-O4 -1°; O2-C3-C5-C6 79°; C3-C5-C6-C7 -176°; C5-C6-C7-C8 -89°; C3-C5-O12-C13 69° | 0.014 |
| 4 | C1-O2-C3-O4 -1°; O2-C3-C5-C6 -141°; C3-C5-C6-C7 65°; C5-C6-C7-C8 -88°; C3-C5-O12-C13 155° | 0.058 |
| 5 | C1-O2-C3-O4 0°; O2-C3-C5-C6 77°; C3-C5-C6-C7 -173°; C5-C6-C7-C8 6°; C3-C5-O12-C13 69° | 0.060 |

**COC(=O)C[C@@H](Br)OC(C)=O**

| conformer | shape | energy above the lowest (eV) |
| --- | --- | --- |
| 1 | C1-O2-C3-O4 0°; O2-C3-C5-C6 164°; C3-C5-C6-Br7 174°; C5-C6-O8-C9 154°; C6-O8-C9-C10 -179° | 0.000 |
| 2 | C1-O2-C3-O4 -5°; O2-C3-C5-C6 -86°; C3-C5-C6-Br7 178°; C5-C6-O8-C9 98°; C6-O8-C9-C10 -175° | 0.060 |
| 3 | C1-O2-C3-O4 4°; O2-C3-C5-C6 83°; C3-C5-C6-Br7 171°; C5-C6-O8-C9 99°; C6-O8-C9-C10 -179° | 0.101 |
| 4 | C1-O2-C3-O4 0°; O2-C3-C5-C6 -158°; C3-C5-C6-Br7 69°; C5-C6-O8-C9 87°; C6-O8-C9-C10 177° | 0.102 |
| 5 | C1-O2-C3-O4 2°; O2-C3-C5-C6 46°; C3-C5-C6-Br7 61°; C5-C6-O8-C9 92°; C6-O8-C9-C10 177° | 0.109 |

**COC(=O)C[C@@H](CC(C)=O)OC(C)=O**

| conformer | shape | energy above the lowest (eV) |
| --- | --- | --- |
| 1 | C1-O2-C3-O4 0°; O2-C3-C5-C6 -106°; C3-C5-C6-C7 -56°; C5-C6-C7-C8 -60°; C6-C7-C8-C9 160° | 0.000 |
| 2 | C1-O2-C3-O4 0°; O2-C3-C5-C6 -106°; C3-C5-C6-C7 -59°; C5-C6-C7-C8 -62°; C6-C7-C8-C9 163° | 0.000 |
| 3 | C1-O2-C3-O4 -1°; O2-C3-C5-C6 162°; C3-C5-C6-C7 176°; C5-C6-C7-C8 -72°; C6-C7-C8-C9 -172° | 0.014 |
| 4 | C1-O2-C3-O4 1°; O2-C3-C5-C6 -171°; C3-C5-C6-C7 70°; C5-C6-C7-C8 178°; C6-C7-C8-C9 84° | 0.023 |
| 5 | C1-O2-C3-O4 -1°; O2-C3-C5-C6 164°; C3-C5-C6-C7 170°; C5-C6-C7-C8 -78°; C6-C7-C8-C9 -93° | 0.024 |

**COC(=O)C[C@@H](OC(C)=O)SC**

| conformer | shape | energy above the lowest (eV) |
| --- | --- | --- |
| 1 | C1-O2-C3-O4 1°; O2-C3-C5-C6 -160°; C3-C5-C6-O7 64°; C5-C6-O7-C8 -154°; C6-O7-C8-C9 178° | 0.000 |
| 2 | C1-O2-C3-O4 1°; O2-C3-C5-C6 -165°; C3-C5-C6-O7 67°; C5-C6-O7-C8 -149°; C6-O7-C8-C9 -180° | 0.016 |
| 3 | C1-O2-C3-O4 -5°; O2-C3-C5-C6 -85°; C3-C5-C6-O7 71°; C5-C6-O7-C8 -96°; C6-O7-C8-C9 176° | 0.037 |
| 4 | C1-O2-C3-O4 2°; O2-C3-C5-C6 118°; C3-C5-C6-O7 -179°; C5-C6-O7-C8 -84°; C6-O7-C8-C9 -178° | 0.048 |
| 5 | C1-O2-C3-O4 -2°; O2-C3-C5-C6 -49°; C3-C5-C6-O7 178°; C5-C6-O7-C8 -84°; C6-O7-C8-C9 -178° | 0.054 |

**COC(=O)C[C@@H](OC(C)=O)c1ccc(Cl)cc1**

| conformer | shape | energy above the lowest (eV) |
| --- | --- | --- |
| 1 | C1-O2-C3-O4 1°; O2-C3-C5-C6 -155°; C3-C5-C6-O7 65°; C5-C6-O7-C8 -157°; C6-O7-C8-C9 179° | 0.000 |
| 2 | C1-O2-C3-O4 6°; O2-C3-C5-C6 85°; C3-C5-C6-O7 61°; C5-C6-O7-C8 -93°; C6-O7-C8-C9 175° | 0.000 |
| 3 | C1-O2-C3-O4 -2°; O2-C3-C5-C6 -50°; C3-C5-C6-O7 -177°; C5-C6-O7-C8 -160°; C6-O7-C8-C9 -176° | 0.031 |
| 4 | C1-O2-C3-O4 -2°; O2-C3-C5-C6 -105°; C3-C5-C6-O7 -62°; C5-C6-O7-C8 -74°; C6-O7-C8-C9 175° | 0.041 |
| 5 | C1-O2-C3-O4 -1°; O2-C3-C5-C6 -48°; C3-C5-C6-O7 -175°; C5-C6-O7-C8 -82°; C6-O7-C8-C9 179° | 0.041 |